# Conformers of CO[C@@]1([N+](=O)[O-])NC[C@@](CO)(C(F)(F)F)[C@@](S)(C(C)=O)O1 (calculated, isolated molecules, atoms numbered as in the SMILES, hydrogens last, from a machine-learned potential, ±0.004 eV)

| conformer | shape | ΔE (eV) |
| --- | --- | --- |
| 1 | C1-O2-C3-N4 178°; O2-C3-N4-O5 105°; C8-C9-C10-O11 172°; C9-C10-O11-H30 55°; C8-C9-C12-F13 -60°; O2 on C3 equatorial; N4 on C3 axial; C10 on C9 equatorial; C12 on C9 axial; S17 on C16 axial; C18 on C16 equatorial; hydrogen bond O11-H···O20 1.88 Å | 0.000 |
| 2 | C1-O2-C3-N4 63°; O2-C3-N4-O5 87°; C8-C9-C10-O11 62°; C9-C10-O11-H30 84°; C8-C9-C12-F13 -28° | 0.009 |
| 3 | C1-O2-C3-N4 178°; O2-C3-N4-O5 102°; C8-C9-C10-O11 173°; C9-C10-O11-H30 47°; C8-C9-C12-F13 -57°; O2 on C3 equatorial; N4 on C3 axial; C10 on C9 equatorial; C12 on C9 axial; S17 on C16 axial; C18 on C16 equatorial; hydrogen bond O11-H···O20 1.85 Å | 0.032 |
| 4 | C1-O2-C3-N4 -79°; O2-C3-N4-O5 98°; C8-C9-C10-O11 161°; C9-C10-O11-H30 64°; C8-C9-C12-F13 -75°; hydrogen bond N7-H···O5 2.10 Å; hydrogen bond O11-H···O20 1.85 Å | 0.102 |
| 5 | C1-O2-C3-N4 177°; O2-C3-N4-O5 -77°; C8-C9-C10-O11 -40°; C9-C10-O11-H30 172°; C8-C9-C12-F13 -35°; O2 on C3 equatorial; N4 on C3 axial; C10 on C9 equatorial; C12 on C9 axial; S17 on C16 axial; C18 on C16 equatorial | 0.118 |